Reaction enthalpies from bond strengths (computed, gas phase, 298.15 K, bond dissociation enthalpies in kJ/mol, machine-learned potential, ±2 kJ/mol)

CN(C)C=CC=CC(C)(C)C + hydrogen peroxide, OO -> tert-butanol, CC(C)(C)O + CN(C)C=CC=CO; broken C-C in CN(C)C=CC=CC(C)(C)C 411, O-O in hydrogen peroxide, OO 210; formed C-O in tert-butanol, CC(C)(C)O 402, C-O in CN(C)C=CC=CO 467; ΔH 621 - 869 = -248 kJ/mol